Reaction thermochemistry (calculated, isolated molecules, 298.15 K, ±2 to 4 kJ/mol)

reaction: type; reaction enthalpy (kJ/mol); ΔG (kJ/mol)
- O=C(c1ccccc1)c1cccc2nsnc12 + ClCl = O=C(c1ccccc1)c1cc(Cl)cc2nsnc12 + Cl: chlorination of the aromatic ring; -118; -116
- O=C(c1ccccc1)c1cccc2nsnc12 + O[N+](=O)[O-] = O=C(c1ccccc1[N+](=O)[O-])c1cccc2nsnc12 + O: nitration of the aromatic ring with nitric acid; -115; -106
- O=C(c1ccccc1)c1cccc2nsnc12 + NO = ON=C(c1ccccc1)c1cccc2nsnc12 + O: oxime formation; -41; -35
- O=C(c1ccccc1)c1cccc2nsnc12 + O = OC(O)(c1ccccc1)c1cccc2nsnc12: hydration of the carbonyl group; -19; 31
- COc1cnc(C(C)C)cn1 + O[N+](=O)[O-] = COc1cnc(C(C)C)c([N+](=O)[O-])n1 + O: nitration of the aromatic ring with nitric acid; -108; -103
- COc1cnc(C(C)C)cn1 + ClCl = COc1ncc(C(C)C)nc1Cl + Cl: chlorination of the aromatic ring; -123; -121
- COc1cnc(C(C)C)cn1 + ClCl = COc1cnc(C(C)C)c(Cl)n1 + Cl: chlorination of the aromatic ring; -124; -122
- COc1cnc(C(C)C)cn1 + ClCl = CC(C)c1cnc(OCCl)cn1 + Cl: chlorination of a saturated carbon; -122; -119
- O=NOc1ncccc1C(=O)O + ClCl = O=NOc1nccc(Cl)c1C(=O)O + Cl: chlorination of the aromatic ring; -102; -102
- O=NOc1ncccc1C(=O)O + CO = COC(=O)c1cccnc1ON=O + O: esterification with methanol; -18; -13
- O=NOc1ncccc1C(=O)O + O = O=C(O)c1cccnc1O + O=NO: hydrolysis of the nitrite; -31; -32
- O=NOc1ncccc1C(=O)O + ClCl = O=NOc1nc(Cl)ccc1C(=O)O + Cl: chlorination of the aromatic ring; -122; -121
- Fc1ccc(C=CC=CCl)cc1 + O = OC(C=CCl)Cc1ccc(F)cc1: addition of water to the C=C bond; -15; 33
- Fc1ccc(C=CC=CCl)cc1 + BrBr = Fc1ccc(C(Br)C(Br)C=CCl)cc1: addition of bromine to the C=C bond; -85; -35
- Fc1ccc(C=CC=CCl)cc1 + ClCl = Fc1ccc(C=CC=CCl)c(Cl)c1 + Cl: chlorination of the aromatic ring; -117; -114
- Fc1ccc(C=CC=CCl)cc1 + O[N+](=O)[O-] = O=[N+]([O-])c1cc(C=CC=CCl)ccc1F + O: nitration of the aromatic ring with nitric acid; -94; -89
- [SiH3]COc1ccccc1 + ClCl = [SiH3]COc1ccccc1Cl + Cl: chlorination of the aromatic ring; -116; -114
- [SiH3]COc1ccccc1 + O[N+](=O)[O-] = O=[N+]([O-])c1cccc(OC[SiH3])c1 + O: nitration of the aromatic ring with nitric acid; -129; -124
- [SiH3]COc1ccccc1 + ClCl = [SiH3]C(Cl)Oc1ccccc1 + Cl: chlorination of a saturated carbon; -128; -125
- [SiH3]COc1ccccc1 + ClCl = [SiH3]COc1cccc(Cl)c1 + Cl: chlorination of the aromatic ring; -124; -122
- CC(=O)NCCC(C)C(N)=O + O = CC(=O)O + CC(CCN)C(N)=O: hydrolysis of the C(=O)-N bond; 35; 29
- CC(=O)NCCC(C)C(N)=O + O = CC(=O)NCCC(C)C(=O)O + N: hydrolysis of the C(=O)-N bond; 18; 15
- CC(=O)NCCC(C)C(N)=O + ClCl = CC(=O)NCCC(C)(Cl)C(N)=O + Cl: chlorination of a saturated carbon; -118; -113
- CC(=O)NCCC(C)C(N)=O + C = CCC(N)=O + CCCNC(C)=O: exchange of groups with methane; 37; 17
- CS(=O)(=O)CC(=O)Nc1cccc(C=O)c1 + NO = CS(=O)(=O)CC(=O)Nc1cccc(C=NO)c1 + O: oxime formation; -53; -48
- CS(=O)(=O)CC(=O)Nc1cccc(C=O)c1 + ClCl = CS(=O)(=O)C(Cl)C(=O)Nc1cccc(C=O)c1 + Cl: chlorination of a saturated carbon; -90; -87
- CS(=O)(=O)CC(=O)Nc1cccc(C=O)c1 + O[N+](=O)[O-] = CS(=O)(=O)CC(=O)Nc1cccc(C=O)c1[N+](=O)[O-] + O: nitration of the aromatic ring with nitric acid; -90; -81
- CS(=O)(=O)CC(=O)Nc1cccc(C=O)c1 + O = CS(=O)(=O)CC(=O)Nc1cccc(C(O)O)c1: hydration of the carbonyl group; -14; 34
- C=CC(CN)C(=O)NCC(C)=O + C = C=CC(CN)C(=O)NC + CC(C)=O: exchange of groups with methane; 17; 3
- C=CC(CN)C(=O)NCC(C)=O + ClCl = C=CC(Cl)(CN)C(=O)NCC(C)=O + Cl: chlorination of a saturated carbon; -130; -128
- C=CC(CN)C(=O)NCC(C)=O + [H][H] = C=CC(CN)C(=O)NCC(C)O: hydrogenation of the C=O bond; -68; -26
- C=CC(CN)C(=O)NCC(C)=O + BrBr = CC(=O)CNC(=O)C(CN)C(Br)CBr: addition of bromine to the C=C bond; -118; -66
- COC(=O)Sc1nc2c([nH]1)N(C(=O)CCl)CN2 + ClCl = COC(=O)Sc1nc2c([nH]1)N(C(=O)CCl)C(Cl)N2 + Cl: chlorination of a saturated carbon; -142; -139
- COC(=O)Sc1nc2c([nH]1)N(C(=O)CCl)CN2 + O = CO + O=C(O)Sc1nc2c([nH]1)N(C(=O)CCl)CN2: hydrolysis of the C(=O)-O bond; 18; 15
- COC(=O)Sc1nc2c([nH]1)N(C(=O)CCl)CN2 + C = CCl + COC(=O)Sc1nc2c([nH]1)N(C(C)=O)CN2: exchange of groups with methane; 1; -7
- COC(=O)Sc1nc2c([nH]1)N(C(=O)CCl)CN2 + O = COC(=O)Sc1nc2c([nH]1)N(C(=O)CO)CN2 + Cl: exchange of chlorine for hydroxyl; 6; 8
- NC(=O)c1cscc1Cl + O = N + O=C(O)c1cscc1Cl: hydrolysis of the C(=O)-N bond; 12; 13
- NC(=O)c1cscc1Cl + ClCl = NC(=O)c1c(Cl)csc1Cl + Cl: chlorination of the aromatic ring; -89; -87
- NC(=O)c1cscc1Cl + C = Cc1cscc1Cl + NC=O: exchange of groups with methane; 28; 17
- NC(=O)c1cscc1Cl + O[N+](=O)[O-] = NC(=O)c1csc([N+](=O)[O-])c1Cl + O: nitration of the aromatic ring with nitric acid; -89; -83
- COOCC1CCC1 + [H][H] = CCCCCOOC: opening of the four-membered ring with hydrogen; -143; -113
- COOCC1CCC1 + ClCl = COOCC1CC(Cl)C1 + Cl: chlorination of a saturated carbon; -135; -132
- COOCC1CCC1 + [H][H] = CCC(C)COOC: opening of the four-membered ring with hydrogen; -148; -117
- COOCC1CCC1 + C = CC1CCC1 + COOC: exchange of groups with methane; 23; 15
- NCc1ccc(C2CC2)nn1 + O[N+](=O)[O-] = NCc1cc([N+](=O)[O-])c(C2CC2)nn1 + O: nitration of the aromatic ring with nitric acid; -102; -96
- NCc1ccc(C2CC2)nn1 + [H][H] = CC(C)c1ccc(CN)nn1: opening of the three-membered ring with hydrogen; -149; -116
- NCc1ccc(C2CC2)nn1 + C = CN + Cc1ccc(C2CC2)nn1: exchange of groups with methane; 19; 8
- NCc1ccc(C2CC2)nn1 + [H][H] = CCCc1ccc(CN)nn1: opening of the three-membered ring with hydrogen; -144; -113